Deprotonation enthalpies, calculated (gas phase, 298.15 K, ±0.02 eV):

O=[N+]([O-])c1ccc(S)cc1

ion formed	atom	deprotonation enthalpy (eV)
O=[N+]([O-])c1ccc([S-])cc1	S	14.013

OCCc1ccc(O)cc1

ion formed	atom	deprotonation enthalpy (eV)
[O-]c1ccc(CCO)cc1	O	14.956
[O-]CCc1ccc(O)cc1	O	16.117